Enthalpies of isomers (computed, gas phase, 298.15 K)

C6H11NO3S2 (±0.2 kcal/mol):

isomer: ΔH relative to the lowest isomer listed (kcal/mol)
- NS(=O)(=O)[C@]12CCO[C@@H]1SCC2: 17.0
- NS(=O)(=O)[C@]12CCO[C@H]1SCC2: 0.0

C7H13NO (±0.4 kcal/mol):

- CN(C)C/C=C/[C@H]1CO1: 54.6
- CN(C)/C=C/C=C/CO: 34.4
- CO[C@H]1C=CCC[C@@H]1N: 19.7
- CC(=O)/N=C/C(C)(C)C: 0.0

C8H16N2S (±0.2 kcal/mol):

- CN(C)[C@H]1CS[C@@H]2CCN[C@H]21: 12.9
- CN(C)[C@H]1CS[C@H]2CCN[C@H]12: 11.5
- CN(C)[C@H]1CS[C@@H]2CCN[C@@H]21: 1.8
- CN(C)[C@H]1CS[C@H]2CCN[C@@H]12: 0.0

C9H9NO (±0.5 kcal/mol):

- C=Cc1ccccc1/C=N/O: 40.2
- C#Cc1ccccc1OCN: 37.6
- c1ccc2c(c1)[C@@H]1NCO[C@H]21: 27.0
- COc1cccc(C#N)c1C: 2.7
- OCc1[nH]cc2ccccc12: 0.0